## Calculated dissociation curves (gas phase, molecules kept rigid in the shapes that they have in contact, zero with the same shapes far apart, ±0.004 eV)

### C=C/C=C/F and hydrogen chloride, Cl, C···Cl

distance (Å)  interaction energy (eV)
3.28          -0.054
3.48          -0.119
3.68          -0.135
3.88          -0.127
4.08          -0.111
4.38          -0.083
4.68          -0.060
5.18          -0.035
5.68          -0.020
6.68          -0.008
7.68          -0.003
9.68          -0.001

### CC(C)C#N and fluoromethane, CF, C···C

distance (Å)  interaction energy (eV)
3.03          -0.075
3.23          -0.155
3.43          -0.172
3.63          -0.163
3.83          -0.143
4.13          -0.112
4.43          -0.087
4.93          -0.057
5.43          -0.039
6.43          -0.020
7.43          -0.012
9.43          -0.005